# Enthalpies of isomers, computed (isolated molecules, 298.15 K)

## C11H23BO3Si (±0.3 kcal/mol)

isomer	enthalpy above the lowest of these (kcal/mol)
C[Si](C)(C)[C@H](O)[C@H]1CC[C@H]2CC[C@]21B(O)O	5.1
C[Si](C)(C)[C@H](O)[C@H]1CC[C@@H]2CC[C@@]21B(O)O	0.0

## C7H11BrO2 (±0.5 kcal/mol)

isomer	enthalpy above the lowest of these (kcal/mol)
COC(=O)[C@H]1CCC[C@@H]1Br	16.0
O=C(O)[C@H]1CCCC[C@@H]1Br	0.0
C=C(COC)CO/C=C\Br	77.3
CC(C)[C@H]1C(=O)OC[C@@H]1Br	14.4
C=C[C@H](CO)OC/C=C/Br	67.5

## C8H6N4O (±0.2 kcal/mol)

isomer	enthalpy above the lowest of these (kcal/mol)
O/N=C\c1cccc2cnnnc12	2.2
O/N=C/c1cccc2cnnnc12	0.0

## C16H19NO3S2 (±0.3 kcal/mol)

isomer	enthalpy above the lowest of these (kcal/mol)
COC(=O)c1c(O)cccc1/C=N/[C@H]1CC[C@@H]2SCC[C@@H]2S1	0.1
COC(=O)c1c(O)cccc1/C=N\[C@H]1CC[C@H]2SCC[C@@H]2S1	1.4
COC(=O)c1c(O)cccc1/C=N/[C@H]1CC[C@H]2SCC[C@H]2S1	0.0
COC(=O)c1c(O)cccc1/C=N/[C@H]1CC[C@@H]2SCC[C@H]2S1	0.2

## C8H8O2 (±0.5 kcal/mol)

isomer	enthalpy above the lowest of these (kcal/mol)
C=CCC(=O)C(=O)C#CC	1.3
C#CCC(=O)C(=O)CC=C	3.6
C#CCC(=O)/C(O)=C/C=C	0.0

## C13H21N3O3S (±0.3 kcal/mol)

isomer	enthalpy above the lowest of these (kcal/mol)
CS[C@H]1CCC[C@]23NC[C@@]2(C=O)CCN[C@@]3([N+](=O)[O-])C1	1.0
CS[C@H]1CCC[C@]23NC[C@@]2(C=O)CCN[C@]3([N+](=O)[O-])C1	0.0
CS[C@H]1CCC[C@]23NC[C@]2(C=O)CCN[C@]3([N+](=O)[O-])C1	18.5
CS[C@H]1CCC[C@]23NC[C@]2(C=O)CCN[C@@]3([N+](=O)[O-])C1	31.4

## C5H6N2OS (±0.19 kcal/mol)

isomer	enthalpy above the lowest of these (kcal/mol)
CSCC(=O)/N=C/C#N	0.3
CSCC(=O)/N=C\C#N	0.0

## C7H10N2O (±0.5 kcal/mol)

isomer	enthalpy above the lowest of these (kcal/mol)
CCOc1ncccc1N	10.0
C=Cc1cc(N(C)C)on1	61.1
NNc1cccc(CO)c1	35.6
C=Cc1cc(N(C)C)no1	61.5
COc1cccc(NN)c1	41.6
C=Cn1cc(C)c(NO)c1	68.6
CCc1cc(OC)cnn1	42.4
CC(=O)Nc1[nH]ccc1C	0.0
c1[nH]nc2c1CCOCC2	28.2
CCc1ccc(NO)cn1	47.1
C1CCc2nnoc2CC1	42.9
CCc1cccnc1NO	42.6